Geometry, calculated (isolated molecules, Å, at the energy minimum)

Clc1cccc(CN[C@@H]2CC[C@H]3CCNC[C@@H]32)c1, C15H21ClN2:

39
Clc1cccc(CN[C@@H]2CC[C@H]3CCNC[C@@H]32)c1
Cl -0.264 -1.681 -5.597
C 0.786 -1.564 -4.223
C 2.078 -1.081 -4.395
C 2.912 -1.003 -3.287
C 2.457 -1.399 -2.032
C 1.160 -1.878 -1.866
C 0.629 -2.257 -0.503
N -0.235 -1.252 0.118
C 0.422 0.037 0.346
C 1.422 -0.076 1.529
C 0.830 0.753 2.691
C -0.647 0.861 2.338
C -1.481 1.938 3.006
C -2.846 1.997 2.328
N -2.688 2.233 0.894
C -1.973 1.144 0.229
C -0.584 1.085 0.832
C 0.322 -1.960 -2.978
H 2.416 -0.781 -5.375
H 3.920 -0.632 -3.404
H 3.113 -1.336 -1.174
H 1.467 -2.454 0.166
H 0.053 -3.181 -0.579
H -1.034 -1.111 -0.489
H 0.930 0.389 -0.560
H 1.505 -1.121 1.823
H 2.418 0.268 1.252
H 1.014 0.297 3.663
H 1.266 1.755 2.707
H -1.122 -0.113 2.506
H -0.986 2.907 2.897
H -1.606 1.741 4.072
H -3.378 1.054 2.532
H -3.444 2.809 2.741
H -3.598 2.353 0.470
H -1.937 1.356 -0.841
H -2.480 0.177 0.373
H -0.128 2.069 0.672
H -0.688 -2.338 -2.880

Rotational constants (GHz): 0.715, 0.177, 0.154

CCOc1cncc(CCC[C@@H]2CCN[C@@](C)(S(N)(=O)=O)CC2)n1, C16H28N4O3S:

52
CCOc1cncc(CCC[C@@H]2CCN[C@@](C)(S(N)(=O)=O)CC2)n1
C -0.958 4.164 1.448
C -0.173 4.596 2.665
O -0.860 4.270 3.883
C -0.775 3.003 4.316
C -1.474 2.694 5.499
N -1.442 1.480 6.009
C -0.719 0.562 5.344
C -0.035 0.864 4.181
C 0.735 -0.164 3.409
C 0.105 -0.429 2.042
C 0.883 -1.456 1.232
C 0.304 -1.720 -0.160
C 0.838 -3.046 -0.698
C 0.406 -3.397 -2.115
N 1.074 -2.545 -3.102
C 0.446 -1.325 -3.537
C 1.491 -0.463 -4.231
S -0.819 -1.770 -4.788
N -1.412 -0.324 -5.327
O -1.901 -2.448 -4.137
O -0.119 -2.390 -5.875
C -0.244 -0.581 -2.393
C 0.574 -0.540 -1.098
N -0.067 2.109 3.663
H -1.955 4.599 1.464
H -0.448 4.503 0.546
H -1.043 3.080 1.410
H 0.816 4.142 2.679
H -0.073 5.678 2.703
H -2.047 3.458 6.006
H -0.693 -0.436 5.759
H 1.758 0.195 3.268
H 0.787 -1.089 3.984
H -0.921 -0.780 2.183
H 0.042 0.521 1.509
H 0.909 -2.396 1.791
H 1.924 -1.133 1.128
H -0.785 -1.814 -0.060
H 1.931 -3.030 -0.672
H 0.510 -3.844 -0.026
H 0.712 -4.421 -2.328
H -0.682 -3.370 -2.211
H 1.397 -3.072 -3.901
H 1.042 0.425 -4.672
H 2.227 -0.160 -3.489
H 1.997 -1.032 -5.009
H -1.169 -0.172 -6.295
H -2.409 -0.274 -5.170
H -1.211 -1.041 -2.186
H -0.446 0.430 -2.747
H 1.644 -0.494 -1.319
H 0.323 0.383 -0.575

Rotational constants (GHz): 0.428, 0.076, 0.069

COc1ccc(C[SiH2]OC(C)=O)cc1, C10H14O3Si:

28
COc1ccc(C[SiH2]OC(C)=O)cc1
C -4.342 -0.697 0.801
O -3.209 -1.419 0.362
C -1.991 -0.888 0.658
C -0.885 -1.618 0.218
C 0.396 -1.160 0.471
C 0.616 0.034 1.168
C 2.012 0.555 1.383
Si 2.468 1.799 0.068
O 1.905 1.317 -1.445
C 2.339 0.144 -1.937
C 1.651 -0.240 -3.208
O 3.182 -0.511 -1.371
C -0.497 0.747 1.599
C -1.796 0.300 1.355
H -4.374 0.298 0.353
H -4.354 -0.604 1.889
H -5.205 -1.268 0.477
H -1.054 -2.545 -0.311
H 1.246 -1.737 0.128
H 2.092 1.053 2.353
H 2.735 -0.260 1.370
H 1.735 3.057 0.283
H 3.915 2.058 0.009
H 0.597 -0.406 -2.990
H 2.095 -1.142 -3.612
H 1.715 0.576 -3.924
H -0.359 1.674 2.141
H -2.631 0.882 1.712

Rotational constants (GHz): 1.090, 0.350, 0.304

CS(=O)(=O)CNS(=O)(=O)CS, C3H9NO4S3:

20
CS(=O)(=O)CNS(=O)(=O)CS
C 0.148 -2.559 0.363
S -1.229 -1.764 1.126
O -2.313 -1.738 0.184
O -1.415 -2.305 2.438
C -0.717 -0.057 1.340
N -0.584 0.635 0.082
S 0.873 0.760 -0.651
O 1.860 0.356 0.301
O 0.804 0.153 -1.942
C 1.061 2.509 -0.906
S -0.216 3.214 -1.954
H -0.148 -3.600 0.262
H 0.329 -2.120 -0.615
H 1.017 -2.467 1.008
H -1.518 0.376 1.940
H 0.217 -0.030 1.892
H -1.348 0.496 -0.567
H 2.057 2.638 -1.325
H 1.008 2.989 0.068
H 0.114 2.511 -3.044

Rotational constants (GHz): 1.622, 0.401, 0.375